Acidities (computed, gas phase, 298.15 K, from a machine-learned potential, ±0.5 kcal/mol):

CC(=O)CCCCCOC(C)=O

{"ion_formed": "CC(=O)[CH-]CCCCOC(C)=O", "atom": "C", "deprotonation_enthalpy_kcal_per_mol": 361.8}
{"ion_formed": "[CH2-]C(=O)CCCCCOC(C)=O", "atom": "C", "deprotonation_enthalpy_kcal_per_mol": 363.5}
{"ion_formed": "[CH2-]C(=O)OCCCCCC(C)=O", "atom": "C", "deprotonation_enthalpy_kcal_per_mol": 364.6}

O=C(Nc1cnoc1)c1cccc2ccccc12

{"ion_formed": "O=C([N-]c1cnoc1)c1cccc2ccccc12", "atom": "N", "deprotonation_enthalpy_kcal_per_mol": 334.4}

O=Cc1ccc2nc(-c3ccccc3)[nH]c2c1

{"ion_formed": "O=Cc1ccc2nc(-c3ccccc3)[n-]c2c1", "atom": "N", "deprotonation_enthalpy_kcal_per_mol": 326.4}

O=[N+]([O-])c1n[nH]nc1O

{"ion_formed": "O=[N+]([O-])c1n[n-]nc1O", "atom": "N", "deprotonation_enthalpy_kcal_per_mol": 319.7}
{"ion_formed": "O=[N+]([O-])c1n[nH]nc1[O-]", "atom": "O", "deprotonation_enthalpy_kcal_per_mol": 331.8}

C#Cc1nccc([N+](=O)[O-])n1

{"ion_formed": "[C-]#Cc1nccc([N+](=O)[O-])n1", "atom": "C", "deprotonation_enthalpy_kcal_per_mol": 356.6}

CSCN(C)C(=O)CC(C)C

{"ion_formed": "CSCN(C)C(=O)[CH-]C(C)C", "atom": "C", "deprotonation_enthalpy_kcal_per_mol": 366.6}